Bonds broken and formed (calculated, isolated molecules, 298.15 K, bond dissociation enthalpies in kcal/mol, ±0.5 kcal/mol):

O=C1CCC(CO)CC1F + CCl → C + O=C1CCC(Cl)(CO)CC1F; broken H-C in O=C1CCC(CO)CC1F 97.2, C-Cl in CCl 83.6; formed H-C in C 104.7, C-Cl in O=C1CCC(Cl)(CO)CC1F 85.0; ΔH 180.8 - 189.7 = -8.9 kcal/mol

CC#CC1COC1=O + O → O=C1OCC1O + C#CC; broken C-C in CC#CC1COC1=O 122.3, O-H in O 118.6; formed C-O in O=C1OCC1O 92.2, C-H in C#CC 133.4; ΔH 240.9 - 225.6 = 15.3 kcal/mol